Computed forces (±9 kJ/mol/nm), one bond to hydrogen stretched or pressed. Atoms in the order of the SMILES, hydrogens last

molecule,bond,relaxed length (nm),length (nm),"force on H, away from its neighbour (kJ/mol/nm)",energy above the relaxed shape (kJ/mol)
COC(=O)/C=C/C=N/Oc1ccccc1,C14–H25,0.1080,0.1190,-2705,16.3
Fc1ncccc1[C@@H]1CO1,C9–H16,0.1082,0.0995,3738,14.9
CC(=O)NCOC(=O)OCCC#N,C1–H14,0.1084,0.1409,-4553,99.6